Electron affinities of radicals, computed (gas phase, 298.15 K, machine-learned potential, ±0.6 kcal/mol)

| radical | anion | electron affinity (kcal/mol) |
| --- | --- | --- |
| [O]Cc1c[nH]c2cc(Br)ccc12 | [O-]Cc1c[nH]c2cc(Br)ccc12 | 50.8 |
| O=[N+]([O-])c1ccc2c([S])c[nH]c2c1 | O=[N+]([O-])c1ccc2c([S-])c[nH]c2c1 | 56.7 |
| [O]c1ccc2c([N+](=O)[O-])c[nH]c2c1 | O=[N+]([O-])c1c[nH]c2cc([O-])ccc12 | 60.1 |
| OCC1=C[N]c2cc(Br)ccc21 | OCc1c[n-]c2cc(Br)ccc12 | 67.5 |
| O=[N+]([O-])c1ccc2c(c1)[N]C=C2S | O=[N+]([O-])c1ccc2c(S)c[n-]c2c1 | 73.7 |
| O=[N+]([O-])c1ccc2c(c1)[N]C=C2 | O=[N+]([O-])c1ccc2cc[n-]c2c1 | 74.1 |
| O=[N+]([O-])c1ccc2c(c1)[N]C=C2Cl | O=[N+]([O-])c1ccc2c(Cl)c[n-]c2c1 | 77.0 |
| O=[N+]([O-])C1=C[N]c2cc(O)ccc21 | O=[N+]([O-])c1c[n-]c2cc(O)ccc12 | 78.0 |
| O=[N+]([O-])c1ccc2c(c1)[N]C=C2Br | O=[N+]([O-])c1ccc2c(Br)c[n-]c2c1 | 78.1 |